Enthalpies of homolysis (computed, gas phase, 298.15 K, some bonds left out, machine-learned potential, ±0.5 kcal/mol)

**OCc1nnno1**

{"bond": "O-H", "radicals_formed": "[O]Cc1nnno1 + hydrogen atom ([H])", "enthalpy_of_homolysis_kcal_per_mol": 108.0}
{"bond": "C-O", "radicals_formed": "hydroxyl radical ([OH]) + [CH2]c1nnno1", "enthalpy_of_homolysis_kcal_per_mol": 83.9}
{"bond": "C-H", "radicals_formed": "O[CH]c1nnno1 + hydrogen atom ([H])", "enthalpy_of_homolysis_kcal_per_mol": 82.8}

**NCc1cccc2ccc(CO)cc12**

{"bond": "C-H", "radicals_formed": "NCc1cccc2c[c]c(CO)cc12 + hydrogen atom ([H])", "enthalpy_of_homolysis_kcal_per_mol": 113.3}
{"bond": "C-H", "radicals_formed": "NCc1cc[c]c2ccc(CO)cc12 + hydrogen atom ([H])", "enthalpy_of_homolysis_kcal_per_mol": 113.1}
{"bond": "C-H", "radicals_formed": "NCc1cccc2[c]cc(CO)cc12 + hydrogen atom ([H])", "enthalpy_of_homolysis_kcal_per_mol": 112.8}
{"bond": "C-H", "radicals_formed": "NCc1c[c]cc2ccc(CO)cc12 + hydrogen atom ([H])", "enthalpy_of_homolysis_kcal_per_mol": 112.8}
{"bond": "C-H", "radicals_formed": "NCc1[c]ccc2ccc(CO)cc12 + hydrogen atom ([H])", "enthalpy_of_homolysis_kcal_per_mol": 112.6}
{"bond": "C-H", "radicals_formed": "NCc1cccc2ccc(CO)[c]c12 + hydrogen atom ([H])", "enthalpy_of_homolysis_kcal_per_mol": 111.7}
{"bond": "O-H", "radicals_formed": "NCc1cccc2ccc(C[O])cc12 + hydrogen atom ([H])", "enthalpy_of_homolysis_kcal_per_mol": 105.2}
{"bond": "N-H", "radicals_formed": "[NH]Cc1cccc2ccc(CO)cc12 + hydrogen atom ([H])", "enthalpy_of_homolysis_kcal_per_mol": 100.0}
{"bond": "C-C", "radicals_formed": "NCc1cccc2cc[c]cc12 + [CH2]O", "enthalpy_of_homolysis_kcal_per_mol": 99.8}
{"bond": "C-C", "radicals_formed": "[CH2]N + OCc1ccc2ccc[c]c2c1", "enthalpy_of_homolysis_kcal_per_mol": 95.3}
{"bond": "C-H", "radicals_formed": "NCc1cccc2ccc([CH]O)cc12 + hydrogen atom ([H])", "enthalpy_of_homolysis_kcal_per_mol": 82.3}
{"bond": "C-O", "radicals_formed": "[CH2]c1ccc2cccc(CN)c2c1 + hydroxyl radical ([OH])", "enthalpy_of_homolysis_kcal_per_mol": 80.7}
{"bond": "C-H", "radicals_formed": "N[CH]c1cccc2ccc(CO)cc12 + hydrogen atom ([H])", "enthalpy_of_homolysis_kcal_per_mol": 79.9}
{"bond": "C-N", "radicals_formed": "amino radical ([NH2]) + [CH2]c1cccc2ccc(CO)cc12", "enthalpy_of_homolysis_kcal_per_mol": 72.2}

**N#CCCCCC#N**

{"bond": "C-C", "radicals_formed": "[C]#N + [CH2]CCCC#N", "enthalpy_of_homolysis_kcal_per_mol": 120.8}
{"bond": "C-H", "radicals_formed": "N#CC[CH]CCC#N + hydrogen atom ([H])", "enthalpy_of_homolysis_kcal_per_mol": 100.5}
{"bond": "C-H", "radicals_formed": "N#C[CH]CCCC#N + hydrogen atom ([H])", "enthalpy_of_homolysis_kcal_per_mol": 92.6}
{"bond": "C-C", "radicals_formed": "[CH2]CC#N + [CH2]CC#N", "enthalpy_of_homolysis_kcal_per_mol": 92.0}
{"bond": "C-C", "radicals_formed": "[CH2]C#N + [CH2]CCC#N", "enthalpy_of_homolysis_kcal_per_mol": 83.5}

**CC(=O)c1cncc(N)c1**

{"bond": "C-H", "radicals_formed": "CC(=O)c1[c]c(N)cnc1 + hydrogen atom ([H])", "enthalpy_of_homolysis_kcal_per_mol": 113.0}
{"bond": "C-H", "radicals_formed": "CC(=O)c1[c]ncc(N)c1 + hydrogen atom ([H])", "enthalpy_of_homolysis_kcal_per_mol": 107.3}
{"bond": "C-H", "radicals_formed": "CC(=O)c1cn[c]c(N)c1 + hydrogen atom ([H])", "enthalpy_of_homolysis_kcal_per_mol": 106.6}
{"bond": "C-N", "radicals_formed": "CC(=O)c1c[c]cnc1 + amino radical ([NH2])", "enthalpy_of_homolysis_kcal_per_mol": 104.9}
{"bond": "C-C", "radicals_formed": "acetyl radical (C[C]=O) + Nc1c[c]cnc1", "enthalpy_of_homolysis_kcal_per_mol": 98.1}
{"bond": "C-H", "radicals_formed": "[CH2]C(=O)c1cncc(N)c1 + hydrogen atom ([H])", "enthalpy_of_homolysis_kcal_per_mol": 96.5}
{"bond": "N-H", "radicals_formed": "CC(=O)c1cncc([NH])c1 + hydrogen atom ([H])", "enthalpy_of_homolysis_kcal_per_mol": 92.7}
{"bond": "C-C", "radicals_formed": "methyl radical ([CH3]) + Nc1cncc([C]=O)c1", "enthalpy_of_homolysis_kcal_per_mol": 85.7}

**C[Si](C)(C)c1cc(N)ccn1**

{"bond": "C-H", "radicals_formed": "C[Si](C)(C)c1cc(N)[c]cn1 + hydrogen atom ([H])", "enthalpy_of_homolysis_kcal_per_mol": 113.4}
{"bond": "C-H", "radicals_formed": "C[Si](C)(C)c1[c]c(N)ccn1 + hydrogen atom ([H])", "enthalpy_of_homolysis_kcal_per_mol": 112.3}
{"bond": "C-H", "radicals_formed": "C[Si](C)(C)c1cc(N)c[c]n1 + hydrogen atom ([H])", "enthalpy_of_homolysis_kcal_per_mol": 106.6}
{"bond": "C-N", "radicals_formed": "C[Si](C)(C)c1c[c]ccn1 + amino radical ([NH2])", "enthalpy_of_homolysis_kcal_per_mol": 105.2}
{"bond": "C-H", "radicals_formed": "[CH2][Si](C)(C)c1cc(N)ccn1 + hydrogen atom ([H])", "enthalpy_of_homolysis_kcal_per_mol": 101.2}
{"bond": "C-Si", "radicals_formed": "C[Si](C)C + Nc1c[c]ncc1", "enthalpy_of_homolysis_kcal_per_mol": 97.3}
{"bond": "N-H", "radicals_formed": "C[Si](C)(C)c1cc([NH])ccn1 + hydrogen atom ([H])", "enthalpy_of_homolysis_kcal_per_mol": 95.5}
{"bond": "C-Si", "radicals_formed": "methyl radical ([CH3]) + C[Si](C)c1cc(N)ccn1", "enthalpy_of_homolysis_kcal_per_mol": 91.7}

**CC(=O)OCNC(=O)CC(C)C**

{"bond": "N-H", "radicals_formed": "CC(=O)OC[N]C(=O)CC(C)C + hydrogen atom ([H])", "enthalpy_of_homolysis_kcal_per_mol": 111.1}
{"bond": "C-H", "radicals_formed": "[CH2]C(C)CC(=O)NCOC(C)=O + hydrogen atom ([H])", "enthalpy_of_homolysis_kcal_per_mol": 102.2}
{"bond": "C-O", "radicals_formed": "acetyl radical (C[C]=O) + CC(C)CC(=O)NC[O]", "enthalpy_of_homolysis_kcal_per_mol": 101.2}
{"bond": "C-N", "radicals_formed": "[CH2]OC(C)=O + CC(C)CC([NH])=O", "enthalpy_of_homolysis_kcal_per_mol": 99.7}
{"bond": "C-N", "radicals_formed": "CC(=O)OC[NH] + CC(C)C[C]=O", "enthalpy_of_homolysis_kcal_per_mol": 99.1}
{"bond": "C-H", "radicals_formed": "[CH2]C(=O)OCNC(=O)CC(C)C + hydrogen atom ([H])", "enthalpy_of_homolysis_kcal_per_mol": 98.5}
{"bond": "C-H", "radicals_formed": "CC(=O)O[CH]NC(=O)CC(C)C + hydrogen atom ([H])", "enthalpy_of_homolysis_kcal_per_mol": 98.4}
{"bond": "C-H", "radicals_formed": "C[C](C)CC(=O)NCOC(C)=O + hydrogen atom ([H])", "enthalpy_of_homolysis_kcal_per_mol": 97.4}
{"bond": "C-C", "radicals_formed": "methyl radical ([CH3]) + CC(C)CC(=O)NCO[C]=O", "enthalpy_of_homolysis_kcal_per_mol": 95.1}
{"bond": "C-H", "radicals_formed": "CC(=O)OCNC(=O)[CH]C(C)C + hydrogen atom ([H])", "enthalpy_of_homolysis_kcal_per_mol": 94.7}
{"bond": "C-C", "radicals_formed": "C[CH]CC(=O)NCOC(C)=O + methyl radical ([CH3])", "enthalpy_of_homolysis_kcal_per_mol": 89.8}
{"bond": "C-C", "radicals_formed": "CC(=O)OCN[C]=O + [CH2]C(C)C", "enthalpy_of_homolysis_kcal_per_mol": 89.4}
{"bond": "C-O", "radicals_formed": "CC([O])=O + [CH2]NC(=O)CC(C)C", "enthalpy_of_homolysis_kcal_per_mol": 86.4}
{"bond": "C-C", "radicals_formed": "[CH2]C(=O)NCOC(C)=O + isopropyl radical (C[CH]C)", "enthalpy_of_homolysis_kcal_per_mol": 85.2}

**CC(C)N1CCOC(CN)C1**

{"bond": "C-H", "radicals_formed": "[CH2]C(C)N1CCOC(CN)C1 + hydrogen atom ([H])", "enthalpy_of_homolysis_kcal_per_mol": 101.2}
{"bond": "N-H", "radicals_formed": "CC(C)N1CCOC(C[NH])C1 + hydrogen atom ([H])", "enthalpy_of_homolysis_kcal_per_mol": 100.2}
{"bond": "C-H", "radicals_formed": "CC(C)N1C[CH]OC(CN)C1 + hydrogen atom ([H])", "enthalpy_of_homolysis_kcal_per_mol": 97.1}
{"bond": "C-H", "radicals_formed": "CC(C)N1CCO[C](CN)C1 + hydrogen atom ([H])", "enthalpy_of_homolysis_kcal_per_mol": 96.3}
{"bond": "C-H", "radicals_formed": "CC(C)N1[CH]C(CN)OCC1 + hydrogen atom ([H])", "enthalpy_of_homolysis_kcal_per_mol": 93.1}
{"bond": "C-H", "radicals_formed": "CC(C)N1CCOC([CH]N)C1 + hydrogen atom ([H])", "enthalpy_of_homolysis_kcal_per_mol": 92.4}
{"bond": "C-H", "radicals_formed": "C[C](C)N1CCOC(CN)C1 + hydrogen atom ([H])", "enthalpy_of_homolysis_kcal_per_mol": 92.1}
{"bond": "C-H", "radicals_formed": "CC(C)N1[CH]COC(CN)C1 + hydrogen atom ([H])", "enthalpy_of_homolysis_kcal_per_mol": 92.0}
{"bond": "C-N", "radicals_formed": "[CH2]C1CN(C(C)C)CCO1 + amino radical ([NH2])", "enthalpy_of_homolysis_kcal_per_mol": 87.2}
{"bond": "C-C", "radicals_formed": "CC(C)N1C[CH]OCC1 + [CH2]N", "enthalpy_of_homolysis_kcal_per_mol": 82.4}
{"bond": "C-C", "radicals_formed": "methyl radical ([CH3]) + C[CH]N1CCOC(CN)C1", "enthalpy_of_homolysis_kcal_per_mol": 81.3}
{"bond": "C-N", "radicals_formed": "isopropyl radical (C[CH]C) + NCC1C[N]CCO1", "enthalpy_of_homolysis_kcal_per_mol": 78.3}

**CC(=O)OC1CCN(C(=O)O)CC1**

{"bond": "O-H", "radicals_formed": "CC(=O)OC1CCN(C([O])=O)CC1 + hydrogen atom ([H])", "enthalpy_of_homolysis_kcal_per_mol": 108.0}
{"bond": "C-O", "radicals_formed": "CC(=O)OC1CCN([C]=O)CC1 + hydroxyl radical ([OH])", "enthalpy_of_homolysis_kcal_per_mol": 107.8}
{"bond": "C-H", "radicals_formed": "CC(=O)OC1[CH]CN(C(=O)O)CC1 + hydrogen atom ([H])", "enthalpy_of_homolysis_kcal_per_mol": 101.3}
{"bond": "C-O", "radicals_formed": "acetyl radical (C[C]=O) + [O]C1CCN(C(=O)O)CC1", "enthalpy_of_homolysis_kcal_per_mol": 101.0}
{"bond": "C-H", "radicals_formed": "CC(=O)O[C]1CCN(C(=O)O)CC1 + hydrogen atom ([H])", "enthalpy_of_homolysis_kcal_per_mol": 99.4}
{"bond": "C-H", "radicals_formed": "[CH2]C(=O)OC1CCN(C(=O)O)CC1 + hydrogen atom ([H])", "enthalpy_of_homolysis_kcal_per_mol": 98.5}
{"bond": "C-N", "radicals_formed": "CC(=O)OC1CC[N]CC1 + O=[C]O", "enthalpy_of_homolysis_kcal_per_mol": 97.5}
{"bond": "C-C", "radicals_formed": "methyl radical ([CH3]) + O=[C]OC1CCN(C(=O)O)CC1", "enthalpy_of_homolysis_kcal_per_mol": 94.3}
{"bond": "C-H", "radicals_formed": "CC(=O)OC1C[CH]N(C(=O)O)CC1 + hydrogen atom ([H])", "enthalpy_of_homolysis_kcal_per_mol": 93.9}
{"bond": "C-O", "radicals_formed": "CC([O])=O + O=C(O)N1CC[CH]CC1", "enthalpy_of_homolysis_kcal_per_mol": 90.3}